**Computed electron affinities of radicals (isolated molecules, 298.15 K, ±2 kJ/mol)**

radical: anion | electron affinity (kJ/mol)
[O]CCCc1ccccc1: [O-]CCCc1ccccc1 | 200.5
COC(=O)[CH]OC=CC=O: COC(=O)[CH-]OC=CC=O | 206.4